## Calculated heats of reaction (isolated molecules, 298.15 K, machine-learned potential, ±0.7 kcal/mol)

reaction: type; ΔH (kcal/mol); Gibbs energy of reaction (kcal/mol)
COc1ccc2nc(O)[nH]c2c1 + ClCl (chlorine) → Oc1nc2ccc(OCCl)cc2[nH]1 + Cl (hydrogen chloride): chlorination of a saturated carbon; -30.7; -30.0
COc1ccc2nc(O)[nH]c2c1 + O[N+](=O)[O-] (nitric acid) → COc1cc2[nH]c(O)nc2cc1[N+](=O)[O-] + O (water): nitration of the aromatic ring with nitric acid; -25.1; -23.8
CN(C=CCO)CC(F)F + O (water) → CN(CC(F)F)C(O)CCO: addition of water to the C=C bond; -10.6; 1.5
CN(C=CCO)CC(F)F + ClCl (chlorine) → CN(C=CCO)CC(F)(F)Cl + Cl (hydrogen chloride): chlorination of a saturated carbon; -30.5; -29.2
CCC1CC(CN)CCC1=O + NO (hydroxylamine) → CCC1CC(CN)CCC1=NO + O (water): oxime formation; -10.1; -8.3
CCC1CC(CN)CCC1=O + ClCl (chlorine) → CCC1(Cl)CC(CN)CCC1=O + Cl (hydrogen chloride): chlorination of a saturated carbon; -31.2; -30.2
O=[N+]([O-])c1nc(C2CC2)cs1 + ClCl (chlorine) → O=[N+]([O-])c1nc(C2CC2)c(Cl)s1 + Cl (hydrogen chloride): chlorination of the aromatic ring; -26.6; -26.1
O=[N+]([O-])c1nc(C2CC2)cs1 + ClCl (chlorine) → O=[N+]([O-])c1nc(C2(Cl)CC2)cs1 + Cl (hydrogen chloride): chlorination of a saturated carbon; -30.2; -29.2
CC(=O)Nc1ccnc(Cc2ccccc2)n1 + C (methane) → CC (ethane) + O=CNc1ccnc(Cc2ccccc2)n1: exchange of groups with methane; 9.3; 9.0
CC(=O)Nc1ccnc(Cc2ccccc2)n1 + ClCl (chlorine) → CC(=O)Nc1ccnc(C(Cl)c2ccccc2)n1 + Cl (hydrogen chloride): chlorination of a saturated carbon; -26.7; -26.1
C#Cc1nc(C(=O)OC)cs1 + O[N+](=O)[O-] (nitric acid) → C#Cc1nc(C(=O)OC)c([N+](=O)[O-])s1 + O (water): nitration of the aromatic ring with nitric acid; -17.3; -16.1
C#Cc1nc(C(=O)OC)cs1 + [H][H] (hydrogen) → C=Cc1nc(C(=O)OC)cs1: hydrogenation of the C#C bond to C=C; -45.3; -36.6